**Heats of reaction (calculated, isolated molecules, 298.15 K, machine-learned potential, ±0.6 kcal/mol)**

reaction: heat of reaction (kcal/mol)
NC(Cl)C(=O)NCBr + O (water) → NC(O)C(=O)NCBr + Cl (hydrogen chloride): -2.0
NC(Cl)C(=O)NCBr + N (ammonia) → NCNC(=O)C(N)Cl + Br (hydrogen bromide): 0.5
NC(Cl)C(=O)NCBr + ClCl (chlorine) → NC(Cl)C(=O)NC(Cl)Br + Cl (hydrogen chloride): -24.9
NC(Cl)C(=O)NCBr + Cl (hydrogen chloride) → NC(Cl)C(=O)NCCl + Br (hydrogen bromide): 2.0
NC(Cl)C(=O)NCBr + O (water) → NC(Cl)C(=O)O + NCBr: 2.9
NC(Cl)C(=O)NCBr + C (methane) → CC(N)Cl + O=CNCBr: 5.4
NC(Cl)C(=O)NCBr + ClCl (chlorine) → NC(Cl)(Cl)C(=O)NCBr + Cl (hydrogen chloride): -26.8
NC(Cl)C(=O)NCBr + C (methane) → CC(=O)NCBr + NCCl: 1.9
NC(Cl)C(=O)NCC1CC1 + [H][H] (hydrogen) → CC(C)CNC(=O)C(N)Cl: -38.5
NC(Cl)C(=O)NCC1CC1 + C (methane) → CC(=O)NCC1CC1 + NCCl: 3.6
NC(Cl)C(=O)NCC1CC1 + O (water) → NC(O)C(=O)NCC1CC1 + Cl (hydrogen chloride): -1.0
NC(Cl)C(=O)NCC1CC1 + ClCl (chlorine) → NC(Cl)C(=O)NCC1CC1Cl + Cl (hydrogen chloride): -28.3
NC(Cl)C(=O)NCC1CC1 + [H][H] (hydrogen) → CCCCNC(=O)C(N)Cl: -35.3
NC(Cl)C(=O)NCC1CC1 + O (water) → NC(Cl)C(=O)O + NCC1CC1 (aminomethylcyclopropane): 9.2
NC(Cl)C(=O)NCC1CC1 + C (methane) → CC1CC1 (methylcyclopropane) + CNC(=O)C(N)Cl: 5.1
NC(Cl)C(=O)NCC1CC1 + ClCl (chlorine) → NC(Cl)C(=O)NCC1(Cl)CC1 + Cl (hydrogen chloride): -30.6